Chair cut from magnesium oxide, Mg21O21, calculated

Root-mean-square spreads of the atoms along three axes (Å): as cut 3.5 × 3.1 × 2.2, relaxed 3.2 × 1.8 × 1.4

Energy released: 41.2 eV, ±2%

---

Cross cut from germanium, Ge74H92, heated, 1.5 ps at each temperature

temperature (K): 300, 700, 1100, 1600, 2200
bonds left from before heating: 100%, 100%, 100%, 100%, 97%
pieces: 1, 1, 1, 1, 1
outcome: holds its shape, holds its shape, holds its shape, holds its shape, holds its shape

---

Pyramid cut from lithium fluoride, Li13F13, heated, 1.5 ps at each temperature

| temperature (K) | bonds left from before heating | pieces | outcome |
| --- | --- | --- | --- |
| 300 | 91% | 1 | bends but holds |
| 700 | 77% | 1 | rearranges |
| 1100 | 57% | 1 | loses its order and draws into a ball |
| 1600 | 30% | 1 | loses its order |
| 2200 | 27% | 1 | loses its order |

---

Stick-man cut from silicon carbide, C19H56Si17, heated, 1.5 ps at each temperature

temperature (K),bonds left from before heating,pieces,outcome
300,100%,1,holds its shape
700,100%,1,holds its shape
1100,100%,1,holds its shape
1600,100%,1,holds its shape
2200,100%,1,bends but holds